Electron affinities of radicals (computed, isolated molecules, 298.15 K, ±0.03 eV):

radical: anion, electron affinity (eV)
COC(=O)[CH]NC(=O)C(N)C(C)(C)C: COC(=O)[CH-]NC(=O)C(N)C(C)(C)C, 1.759
COC(=O)C[N]C(=O)C(N)C(C)(C)C: COC(=O)C[N-]C(=O)C(N)C(C)(C)C, 3.224
COC(=O)CNC(=O)[C](N)C(C)(C)C: COC(=O)CNC(=O)[C-](N)C(C)(C)C, 1.090
CC(C)C[N]S(=O)(=O)C[N+](=O)[O-]: CC(C)C[N-]S(=O)(=O)C[N+](=O)[O-], 3.648
[O]C(=O)N(F)CCO: O=C([O-])N(F)CCO, 4.392